Bond dissociation enthalpy by substituent (computed, gas phase, 298.15 K, ±0.03 eV)

substituent	molecule	product	bond dissociation enthalpy (eV)
hydroxy	O=C1C=CC=CC1O	O=C1C=CC=C[C]1O + [H]	2.461
methoxy	COC1C=CC=CC1=O	CO[C]1C=CC=CC1=O + [H]	2.641
phenoxy	O=C1C=CC=CC1Oc1ccccc1	O=C1C=CC=C[C]1Oc1ccccc1 + [H]	2.744
4-aminophenyl	Nc1ccc(C2C=CC=CC2=O)cc1	Nc1ccc([C]2C=CC=CC2=O)cc1 + [H]	2.760
4-chlorophenyl	O=C1C=CC=CC1c1ccc(Cl)cc1	O=C1C=CC=C[C]1c1ccc(Cl)cc1 + [H]	2.797
4-cyanophenyl	N#Cc1ccc(C2C=CC=CC2=O)cc1	N#Cc1ccc([C]2C=CC=CC2=O)cc1 + [H]	2.809
4-(trifluoromethyl)phenyl	O=C1C=CC=CC1c1ccc(C(F)(F)F)cc1	O=C1C=CC=C[C]1c1ccc(C(F)(F)F)cc1 + [H]	2.813
methyl	CC1C=CC=CC1=O	C[C]1C=CC=CC1=O + [H]	2.852
carbamoyl	NC(=O)C1C=CC=CC1=O	NC(=O)[C]1C=CC=CC1=O + [H]	2.861
formyl	O=CC1C=CC=CC1=O	O=C[C]1C=CC=CC1=O + [H]	2.870
propargyl	C#CCC1C=CC=CC1=O	C#CC[C]1C=CC=CC1=O + [H]	2.884
cyclobutyl	O=C1C=CC=CC1C1CCC1	O=C1C=CC=C[C]1C1CCC1 + [H]	2.885
isopropyl	CC(C)C1C=CC=CC1=O	CC(C)[C]1C=CC=CC1=O + [H]	2.896
methoxymethyl	COCC1C=CC=CC1=O	COC[C]1C=CC=CC1=O + [H]	2.898
trifluoromethoxy	O=C1C=CC=CC1OC(F)(F)F	O=C1C=CC=C[C]1OC(F)(F)F + [H]	2.899
benzyl	O=C1C=CC=CC1Cc1ccccc1	O=C1C=CC=C[C]1Cc1ccccc1 + [H]	2.902
tert-butyl	CC(C)(C)C1C=CC=CC1=O	CC(C)(C)[C]1C=CC=CC1=O + [H]	2.924
hydroxymethyl	O=C1C=CC=CC1CO	O=C1C=CC=C[C]1CO + [H]	2.951
bromo	O=C1C=CC=CC1Br	O=C1C=CC=C[C]1Br + [H]	2.953
nitro	O=C1C=CC=CC1[N+](=O)[O-]	O=C1C=CC=C[C]1[N+](=O)[O-] + [H]	3.054

substituent	molecule	product	bond dissociation enthalpy (eV)
methoxycarbonyl	COC(=O)c1cccc2ccc(OC)cc12	COC(=O)c1cc[c]c2ccc(OC)cc12 + [H]	4.894
formyl	COc1ccc2cccc(C=O)c2c1	COc1ccc2[c]ccc(C=O)c2c1 + [H]	4.897
carbamoyl	COc1ccc2cccc(C(N)=O)c2c1	COc1ccc2[c]ccc(C(N)=O)c2c1 + [H]	4.899
aminomethyl	COc1ccc2cccc(CN)c2c1	COc1ccc2[c]ccc(CN)c2c1 + [H]	4.900
hydroxymethyl	COc1ccc2cccc(CO)c2c1	COc1ccc2[c]ccc(CO)c2c1 + [H]	4.902
methylthio	COc1ccc2cccc(SC)c2c1	COc1ccc2[c]ccc(SC)c2c1 + [H]	4.903
isopropyl	COc1ccc2cccc(C(C)C)c2c1	COc1ccc2[c]ccc(C(C)C)c2c1 + [H]	4.907
vinyl	C=Cc1cccc2ccc(OC)cc12	C=Cc1cc[c]c2ccc(OC)cc12 + [H]	4.907
cyano	COc1ccc2cccc(C#N)c2c1	COc1ccc2[c]ccc(C#N)c2c1 + [H]	4.911
acetamido	COc1ccc2cccc(NC(C)=O)c2c1	COc1ccc2[c]ccc(NC(C)=O)c2c1 + [H]	4.914
mercapto	COc1ccc2cccc(S)c2c1	COc1ccc2[c]ccc(S)c2c1 + [H]	4.917
nitro	COc1ccc2cccc([N+](=O)[O-])c2c1	COc1ccc2[c]ccc([N+](=O)[O-])c2c1 + [H]	4.918
dimethylamino	COc1ccc2cccc(N(C)C)c2c1	COc1ccc2[c]ccc(N(C)C)c2c1 + [H]	4.919
bromo	COc1ccc2cccc(Br)c2c1	COc1ccc2[c]ccc(Br)c2c1 + [H]	4.922
chloro	COc1ccc2cccc(Cl)c2c1	COc1ccc2[c]ccc(Cl)c2c1 + [H]	4.925
acetoxy	COc1ccc2cccc(OC(C)=O)c2c1	COc1ccc2[c]ccc(OC(C)=O)c2c1 + [H]	4.925
amino	COc1ccc2cccc(N)c2c1	COc1ccc2[c]ccc(N)c2c1 + [H]	4.936
methoxy	COc1ccc2cccc(OC)c2c1	COc1ccc2[c]ccc(OC)c2c1 + [H]	4.937
fluoro	COc1ccc2cccc(F)c2c1	COc1ccc2[c]ccc(F)c2c1 + [H]	4.937
hydroxy	COc1ccc2cccc(O)c2c1	COc1ccc2[c]ccc(O)c2c1 + [H]	4.938